Vibrations (calculated, isolated molecules, harmonic):

O=[N+]([O-])c1ccc(/C=C(/C2CCC2)C2CC2)cc1, C15H17NO2:

Frequencies (harmonic, cm-1): 30, 38, 53, 59, 73, 95, 122, 139, 165, 207, 216, 242, 289, 327, 386, 388, 420, 437, 488, 512, 534, 621, 641, 649, 695, 713, 735, 771, 793, 797, 810, 835, 850, 859, 861, 879, 910, 914, 939, 940, 959, 966, 987, 997, 1024, 1034, 1052, 1059, 1088, 1100, 1122, 1130, 1134, 1141, 1188, 1199, 1202, 1205, 1228, 1246, 1248, 1255, 1260, 1274, 1284, 1318, 1338, 1352, 1368, 1384, 1431, 1442, 1471, 1483, 1491, 1514, 1518, 1532, 1578, 1644, 1647, 1692, 3034, 3055, 3060, 3070, 3117, 3120, 3132, 3136, 3142, 3147, 3149, 3186, 3211, 3230, 3233, 3234, 3243
Zero-point energy: 763 kJ/mol
Entropy at 298.15 K (vibrations below 60 cm^-1 counted as 60): 543.9 J/(mol K)
Rotational constants (GHz): 1.032, 0.180, 0.166

OB(O)/C(=C/Oc1ccccc1)C1CC1, C11H13BO3:

Frequencies (harmonic, cm-1): 28, 39, 54, 68, 85, 135, 152, 186, 269, 274, 307, 343, 404, 420, 452, 504, 513, 537, 570, 601, 611, 624, 690, 704, 740, 771, 806, 824, 840, 842, 911, 914, 934, 954, 982, 1000, 1004, 1018, 1042, 1045, 1055, 1075, 1086, 1098, 1133, 1134, 1170, 1183, 1190, 1206, 1229, 1268, 1323, 1350, 1355, 1398, 1404, 1446, 1472, 1491, 1513, 1530, 1640, 1643, 1685, 3134, 3138, 3153, 3180, 3186, 3194, 3204, 3210, 3215, 3224, 3245, 3848, 3864
Zero-point energy: 593 kJ/mol
Entropy at 298.15 K (vibrations below 60 cm^-1 counted as 60): 499.0 J/(mol K)
Rotational constants (GHz): 1.179, 0.299, 0.257

OB(O)/C=C(\Cl)C1CC1, C5H8BClO2:

Frequencies (harmonic, cm-1): 48, 62, 109, 148, 220, 251, 290, 395, 410, 534, 562, 595, 628, 651, 668, 784, 822, 849, 866, 891, 948, 1018, 1038, 1057, 1072, 1088, 1130, 1145, 1202, 1226, 1243, 1385, 1403, 1442, 1473, 1514, 1684, 3151, 3156, 3159, 3169, 3241, 3254, 3820, 3857
Zero-point energy: 345 kJ/mol
Entropy at 298.15 K (vibrations below 60 cm^-1 counted as 60): 406.4 J/(mol K)
Rotational constants (GHz): 2.070, 0.871, 0.642

O/C(=C/c1ccc(F)cc1)C1CC1, C11H11FO:

Frequencies (harmonic, cm-1): 37, 70, 89, 120, 170, 236, 251, 318, 348, 365, 394, 423, 438, 497, 525, 595, 608, 646, 718, 752, 802, 819, 827, 838, 840, 867, 889, 940, 958, 965, 975, 1034, 1058, 1093, 1104, 1115, 1134, 1177, 1185, 1206, 1217, 1237, 1260, 1268, 1314, 1328, 1369, 1435, 1453, 1472, 1514, 1552, 1634, 1657, 1730, 3142, 3144, 3156, 3167, 3183, 3200, 3214, 3216, 3234, 3250, 3832
Zero-point energy: 506 kJ/mol
Entropy at 298.15 K (vibrations below 60 cm^-1 counted as 60): 443.8 J/(mol K)
Rotational constants (GHz): 1.805, 0.424, 0.375